# Reaction enthalpies from bond strengths, computed (gas phase, 298.15 K, bond dissociation enthalpies in kJ/mol, machine-learned potential, ±2 kJ/mol)

CCNC(=O)CC#N + methane (C) -> CCC#N + CCNC=O; broken C-C in CCNC(=O)CC#N 337, C-H in methane (C) 438; formed C-C in CCC#N 350, C-H in CCNC=O 394; ΔH 775 - 744 = 31 kJ/mol

COc1ccc(CC(=O)OO[N+](=O)[O-])cc1 + hydrogen ([H][H]) -> O=[NH+][O-] + COc1ccc(CC(=O)OO)cc1; broken N-O in COc1ccc(CC(=O)OO[N+](=O)[O-])cc1 121, H-H in hydrogen ([H][H]) 435; formed N-H in O=[NH+][O-] 294, O-H in COc1ccc(CC(=O)OO)cc1 405; ΔH 556 - 699 = -143 kJ/mol